# Acidities, calculated (gas phase, 298.15 K, ±0.03 eV)

## NCC12CCCCC1(NN)C([N+](=O)[O-])CC2

ion formed: atom, deprotonation enthalpy (eV)
NCC12CCCCC1(NN)[C-]([N+](=O)[O-])CC2: C, 14.855
NCC12CCCCC1([N-]N)C([N+](=O)[O-])CC2: N, 15.974
[NH-]CC12CCCCC1(NN)C([N+](=O)[O-])CC2: N, 16.226
[NH-]NC12CCCCC1(CN)CCC2[N+](=O)[O-]: N, 16.227

## NCC12CNCOC1CC(C(=O)Nc1cccc3c1CCCS3)S2

NCC12CNCOC1CC(C(=O)[N-]c1cccc3c1CCCS3)S2: N, 14.737
NCC12CNCOC1C[C-](C(=O)Nc1cccc3c1CCCS3)S2: C, 15.425
NCC12C[N-]COC1CC(C(=O)Nc1cccc3c1CCCS3)S2: N, 15.495
[NH-]CC12CNCOC1CC(C(=O)Nc1cccc3c1CCCS3)S2: N, 16.276

## NCC1CC(CNc2nsc3nnc(NN)nc23)SN1

NCC1CC(CNc2nsc3nnc([N-]N)nc23)SN1: N, 14.510
NCC1CC(C[N-]c2nsc3nnc(NN)nc23)SN1: N, 14.707
[NH-]Nc1nnc2snc(NCC3CC(CN)NS3)c2n1: N, 15.133
NCC1CC(CNc2nsc3nnc(NN)nc23)S[N-]1: N, 15.416
[NH-]CC1CC(CNc2nsc3nnc(NN)nc23)SN1: N, 16.202

## NCC1CC(Cl)NC(NC(=O)c2ccnc3[nH]cnc23)C1

NCC1CC(Cl)NC(NC(=O)c2ccnc3[n-]cnc23)C1: N, 14.146
NCC1CC(Cl)NC([N-]C(=O)c2ccnc3[nH]cnc23)C1: N, 15.394
[NH-]CC1CC(Cl)NC(NC(=O)c2ccnc3[nH]cnc23)C1: N, 16.823

## NCC1CC(O)CS1

NCC1CC([O-])CS1: O, 15.769

## NCC1CC1C(O)c1ccnnc1NN

NCC1CC1C([O-])c1ccnnc1NN: O, 15.245

## NCC1CCC(CC(=O)C2CCNC2)O1

NCC1CCC([CH-]C(=O)C2CCNC2)O1: C, 15.500
NCC1CCC(CC(=O)[C-]2CCNC2)O1: C, 15.582
NCC1CCC(CC(=O)C2CC[N-]C2)O1: N, 16.351
[NH-]CC1CCC(CC(=O)C2CCNC2)O1: N, 16.509

## NCC1CCC(NC(=O)COC(=O)c2cnc3ccccc3n2)O1

NCC1CCC([N-]C(=O)COC(=O)c2cnc3ccccc3n2)O1: N, 15.016
NCC1CCC(NC(=O)[CH-]OC(=O)c2cnc3ccccc3n2)O1: C, 15.624

## NCC1CCC(NN)(C(F)F)C1

NCC1CCC([N-]N)(C(F)F)C1: N, 16.356
[NH-]NC1(C(F)F)CCC(CN)C1: N, 16.377
[NH-]CC1CCC(NN)(C(F)F)C1: N, 16.386